Conformers (calculated, gas phase, atoms numbered as in the SMILES, hydrogens last, from a machine-learned potential, ±0.4 kJ/mol):

CP(C)n1nnc(F)c1NO

conformer: shape, ΔE (kJ/mol)
1: C1-P2-N4-N5 48°; C7-C9-N10-O11 114°; C9-N10-O11-H19 115°, 0.0
2: C1-P2-N4-N5 70°; C7-C9-N10-O11 -105°; C9-N10-O11-H19 117°, 3.8
3: C1-P2-N4-N5 110°; C7-C9-N10-O11 -101°; C9-N10-O11-H19 -138°, 17.4

19
CP(C)n1nnc(F)c1NO conformer 1, 0.0 kJ/mol
C -1.9030 -1.6043 -0.1265
P -1.1995 0.0547 -0.4022
C -0.7590 -0.0681 -2.1679
N 0.3968 -0.2281 0.2792
N 1.1540 -1.3065 -0.0346
N 2.2906 -1.2085 0.6039
C 2.2744 -0.0600 1.2926
F 3.2928 0.3219 2.0430
C 1.0860 0.5955 1.1144
N 0.5404 1.7579 1.6584
O 0.4087 2.7568 0.6290
H -2.0647 -1.7580 0.9386
H -2.8700 -1.6440 -0.6286
H -1.2528 -2.3853 -0.5152
H -0.2008 -0.9792 -2.3745
H -1.6807 -0.0591 -2.7503
H -0.1647 0.7988 -2.4517
H 1.1978 2.1552 2.3178
H -0.5461 2.8604 0.5744

19
CP(C)n1nnc(F)c1NO conformer 2, 3.8 kJ/mol
C 1.3184 0.5949 -1.6226
P 0.6110 -0.8592 -0.7796
C -0.5178 -1.4766 -2.0686
N -0.5722 -0.0300 0.2257
N -1.6780 0.5716 -0.2497
N -2.3105 1.1261 0.7569
C -1.6027 0.8841 1.8667
F -1.9962 1.3276 3.0409
C -0.4866 0.1442 1.5798
N 0.5549 -0.2982 2.4016
O 1.7228 0.5140 2.1268
H 1.8900 1.1768 -0.9021
H 1.9972 0.2446 -2.4005
H 0.5392 1.2126 -2.0665
H -1.1452 -0.6855 -2.4719
H 0.0990 -1.9017 -2.8606
H -1.1446 -2.2672 -1.6610
H 0.8483 -1.2249 2.1133
H 1.8730 0.9467 2.9713

19
CP(C)n1nnc(F)c1NO conformer 3, 17.4 kJ/mol
C 0.7142 2.0564 0.4639
P -0.6609 1.5349 -0.6201
C 0.2674 0.8086 -2.0148
N -1.1656 0.0707 0.2224
N -2.3671 0.1667 0.8412
N -2.6075 -0.9484 1.4790
C -1.5542 -1.7482 1.2897
F -1.4980 -2.9666 1.7962
C -0.6097 -1.1486 0.5005
N 0.5819 -1.6523 -0.0297
O 1.6978 -1.1826 0.7673
H 0.3008 2.4179 1.4039
H 1.2214 2.8894 -0.0249
H 1.4242 1.2577 0.6649
H 1.0608 0.1298 -1.7155
H 0.6916 1.6448 -2.5719
H -0.4223 0.2828 -2.6726
H 0.5755 -2.6546 0.1236
H 2.3497 -0.9585 0.0969

CS(=O)(=O)/C=C(/O)Cc1ccc(C#N)cc1

1: C1-S2-C5-C6 94°; C5-C6-O7-H21 0°; C5-C6-C8-C9 -78°; C6-C8-C9-C10 123°, 0.0
2: C1-S2-C5-C6 -99°; C5-C6-O7-H21 -1°; C5-C6-C8-C9 89°; C6-C8-C9-C10 -109°, 0.0
3: C1-S2-C5-C6 100°; C5-C6-O7-H21 -4°; C5-C6-C8-C9 107°; C6-C8-C9-C10 89°, 0.4
4: C1-S2-C5-C6 94°; C5-C6-O7-H21 -4°; C5-C6-C8-C9 109°; C6-C8-C9-C10 -82°, 0.4
5: C1-S2-C5-C6 -94°; C5-C6-O7-H21 167°; C5-C6-C8-C9 -117°; C6-C8-C9-C10 74°, 3.9

CP(C)[C@@H]1C[C@@H](/C=C/N(CO)NC(C)(C)C)[C@@H]2SCS[C@@H]2S1

1: C1-P2-C4-C5 76°; C5-C6-C7-C8 -7°; C7-C8-N9-C10 13°; C8-N9-C10-O11 69°; N9-C10-O11-H37 64°; P2 on C4 equatorial; C7 on C6 axial; S18 on C17 axial; S20 on C21 equatorial, 0.0
2: C1-P2-C4-C5 -176°; C5-C6-C7-C8 -128°; C7-C8-N9-C10 -145°; C8-N9-C10-O11 79°; N9-C10-O11-H37 -62°, 11.8
3: C1-P2-C4-C5 -80°; C5-C6-C7-C8 17°; C7-C8-N9-C10 19°; C8-N9-C10-O11 69°; N9-C10-O11-H37 -63°, 16.0
4: C1-P2-C4-C5 83°; C5-C6-C7-C8 -114°; C7-C8-N9-C10 -1°; C8-N9-C10-O11 67°; N9-C10-O11-H37 62°, 18.4
5: C1-P2-C4-C5 81°; C5-C6-C7-C8 26°; C7-C8-N9-C10 -20°; C8-N9-C10-O11 -66°; N9-C10-O11-H37 66°, 20.6

CP(C)[C@@H]1C[C@@H](/C=C/N(CO)NC(C)(C)C)[C@H]2SCS[C@H]2S1

1: C1-P2-C4-C5 70°; C5-C6-C7-C8 3°; C7-C8-N9-C10 -131°; C8-N9-C10-O11 72°; N9-C10-O11-H37 -58°; P2 on C4 equatorial; C7 on C6 axial; S18 on C17 equatorial; S20 on C21 axial, 0.0
2: C1-P2-C4-C5 -70°; C5-C6-C7-C8 -133°; C7-C8-N9-C10 -144°; C8-N9-C10-O11 74°; N9-C10-O11-H37 -63°; P2 on C4 equatorial; C7 on C6 axial; S18 on C17 equatorial; S20 on C21 axial, 1.9
3: C1-P2-C4-C5 -64°; C5-C6-C7-C8 2°; C7-C8-N9-C10 -129°; C8-N9-C10-O11 72°; N9-C10-O11-H37 -58°; P2 on C4 equatorial; C7 on C6 axial; S18 on C17 equatorial; S20 on C21 axial, 6.0
4: C1-P2-C4-C5 73°; C5-C6-C7-C8 -141°; C7-C8-N9-C10 -18°; C8-N9-C10-O11 177°; N9-C10-O11-H37 51°; P2 on C4 equatorial; C7 on C6 axial; S18 on C17 equatorial; S20 on C21 axial, 6.2
5: C1-P2-C4-C5 -61°; C5-C6-C7-C8 9°; C7-C8-N9-C10 -152°; C8-N9-C10-O11 70°; N9-C10-O11-H37 61°, 13.1

CP(C)[C@@H]1C[C@@H](/C=C\N(CO)NC(C)(C)C)[C@@H]2SCS[C@H]2S1

1: C1-P2-C4-C5 -66°; C5-C6-C7-C8 -141°; C7-C8-N9-C10 -144°; C8-N9-C10-O11 -70°; N9-C10-O11-H37 -55°; P2 on C4 axial; C7 on C6 equatorial; S18 on C17 equatorial; S20 on C21 equatorial, 0.0
2: C1-P2-C4-C5 -162°; C5-C6-C7-C8 59°; C7-C8-N9-C10 85°; C8-N9-C10-O11 73°; N9-C10-O11-H37 -76°; P2 on C4 axial; C7 on C6 equatorial; S18 on C17 equatorial; S20 on C21 equatorial; hydrogen bond N12-H···O11 2.24 Å, 8.6
3: C1-P2-C4-C5 -163°; C5-C6-C7-C8 57°; C7-C8-N9-C10 34°; C8-N9-C10-O11 66°; N9-C10-O11-H37 65°; P2 on C4 axial; C7 on C6 equatorial; S18 on C17 equatorial; S20 on C21 equatorial, 17.9
4: C1-P2-C4-C5 -61°; C5-C6-C7-C8 -115°; C7-C8-N9-C10 -70°; C8-N9-C10-O11 -56°; N9-C10-O11-H37 87°; P2 on C4 axial; C7 on C6 equatorial; S18 on C17 equatorial; S20 on C21 equatorial, 22.6
5: C1-P2-C4-C5 78°; C5-C6-C7-C8 -103°; C7-C8-N9-C10 2°; C8-N9-C10-O11 -76°; N9-C10-O11-H37 -58°, 24.0

CN(C)COC(=O)CF

1: C1-N2-C4-O5 65°; N2-C4-O5-C6 180°; C4-O5-C6-O7 0°; O5-C6-C8-F9 0°, 0.0
2: C1-N2-C4-O5 65°; N2-C4-O5-C6 180°; C4-O5-C6-O7 0°; O5-C6-C8-F9 -180°, 1.2
3: C1-N2-C4-O5 -70°; N2-C4-O5-C6 -178°; C4-O5-C6-O7 1°; O5-C6-C8-F9 179°, 14.3
4: C1-N2-C4-O5 -68°; N2-C4-O5-C6 -174°; C4-O5-C6-O7 2°; O5-C6-C8-F9 7°, 14.6
5: C1-N2-C4-O5 -65°; N2-C4-O5-C6 150°; C4-O5-C6-O7 -164°; O5-C6-C8-F9 35°, 29.9

19
CN(C)COC(=O)CF conformer 1, 0.0 kJ/mol
C -0.5068 0.3819 -2.1645
N 0.3074 1.0994 -1.1973
C 1.7095 0.7239 -1.2758
C -0.2119 1.0738 0.1078
O -0.2057 -0.3079 0.6317
C -0.6749 -0.4338 1.8614
O -1.0878 0.4671 2.5501
C -0.6598 -1.8560 2.3769
F -0.1647 -2.7547 1.4657
H -0.4786 -0.7030 -2.0153
H -0.1455 0.6042 -3.1667
H -1.5394 0.7183 -2.0890
H 2.2814 1.3063 -0.5555
H 2.0818 0.9493 -2.2731
H 1.8709 -0.3407 -1.0746
H -1.2433 1.4158 0.1263
H 0.3939 1.6725 0.7828
H -0.0458 -1.8835 3.2754
H -1.6808 -2.1332 2.6337

19
CN(C)COC(=O)CF conformer 2, 1.2 kJ/mol
C -1.2494 -1.4050 -1.2517
N 0.1019 -0.8890 -1.3852
C 1.0951 -1.7909 -0.8284
C 0.2454 0.4452 -0.9671
O 0.0049 0.5596 0.4844
C 0.1209 1.7972 0.9725
O 0.3944 2.7731 0.3301
C -0.1455 1.7773 2.4621
F -0.0396 3.0358 2.9833
H -1.9487 -0.7121 -1.7163
H -1.3177 -2.3605 -1.7684
H -1.5441 -1.5530 -0.2067
H 0.9531 -1.9658 0.2441
H 2.0893 -1.3764 -0.9854
H 1.0357 -2.7471 -1.3450
H -0.4781 1.0880 -1.4617
H 1.2537 0.8059 -1.1527
H 0.5778 1.1233 2.9484
H -1.1490 1.3945 2.6439

19
CN(C)COC(=O)CF conformer 3, 14.3 kJ/mol
C 1.6756 -0.7894 -0.8961
N 0.6086 -1.2678 -0.0317
C 0.2305 -2.6260 -0.3843
C -0.5367 -0.4153 -0.1000
O -0.1824 0.8229 0.5354
C -1.1685 1.7278 0.5882
O -2.2799 1.5663 0.1700
C -0.6518 2.9772 1.2657
F -1.6304 3.9282 1.3184
H 2.5446 -1.4337 -0.7820
H 1.3771 -0.7888 -1.9553
H 1.9543 0.2210 -0.6100
H 1.1001 -3.2723 -0.2901
H -0.5404 -2.9837 0.2956
H -0.1457 -2.7063 -1.4149
H -0.8538 -0.1869 -1.1273
H -1.3699 -0.8674 0.4344
H 0.1996 3.3640 0.7071
H -0.3309 2.7304 2.2769

19
CN(C)COC(=O)CF conformer 4, 14.6 kJ/mol
C 0.3929 1.1352 1.6745
N -0.3938 -0.0432 1.3468
C -0.3744 -0.9999 2.4394
C 0.0730 -0.6659 0.1493
O -0.2152 0.2354 -0.9326
C 0.0359 -0.2540 -2.1397
O 0.4397 -1.3647 -2.3740
C -0.2570 0.7250 -3.2534
F -0.5803 1.9767 -2.7975
H 0.3564 1.8403 0.8491
H -0.0288 1.6113 2.5568
H 1.4439 0.8822 1.8816
H 0.6402 -1.3556 2.6730
H -0.9955 -1.8586 2.1916
H -0.7805 -0.5269 3.3307
H -0.4505 -1.6055 -0.0139
H 1.1567 -0.8539 0.1426
H -1.0881 0.3324 -3.8376
H 0.6255 0.7897 -3.8867